Bond strengths, calculated (isolated molecules, 298.15 K, from a machine-learned potential, ±0.5 kcal/mol)

CC(=O)Nc1cc(C)cc(Cc2ccccc2)c1

{"bond": "C-H", "radicals_formed": "CC(=O)Nc1[c]c(Cc2ccccc2)cc(C)c1 + hydrogen atom, [H]", "bond_dissociation_enthalpy_kcal_per_mol": 113.6}
{"bond": "C-H", "radicals_formed": "CC(=O)Nc1[c]c(C)cc(Cc2ccccc2)c1 + hydrogen atom, [H]", "bond_dissociation_enthalpy_kcal_per_mol": 113.3}
{"bond": "C-H", "radicals_formed": "CC(=O)Nc1cc(C)[c]c(Cc2ccccc2)c1 + hydrogen atom, [H]", "bond_dissociation_enthalpy_kcal_per_mol": 113.2}
{"bond": "C-H", "radicals_formed": "CC(=O)Nc1cc(C)cc(Cc2cc[c]cc2)c1 + hydrogen atom, [H]", "bond_dissociation_enthalpy_kcal_per_mol": 112.9}
{"bond": "C-H", "radicals_formed": "CC(=O)Nc1cc(C)cc(Cc2[c]cccc2)c1 + hydrogen atom, [H]", "bond_dissociation_enthalpy_kcal_per_mol": 112.6}
{"bond": "C-H", "radicals_formed": "CC(=O)Nc1cc(C)cc(Cc2c[c]ccc2)c1 + hydrogen atom, [H]", "bond_dissociation_enthalpy_kcal_per_mol": 112.5}
{"bond": "C-N", "radicals_formed": "CC([NH])=O + Cc1c[c]cc(Cc2ccccc2)c1", "bond_dissociation_enthalpy_kcal_per_mol": 109.9}
{"bond": "C-C", "radicals_formed": "CC(=O)Nc1c[c]cc(Cc2ccccc2)c1 + methyl radical, [CH3]", "bond_dissociation_enthalpy_kcal_per_mol": 103.2}
{"bond": "C-H", "radicals_formed": "[CH2]C(=O)Nc1cc(C)cc(Cc2ccccc2)c1 + hydrogen atom, [H]", "bond_dissociation_enthalpy_kcal_per_mol": 97.8}
{"bond": "N-H", "radicals_formed": "CC(=O)[N]c1cc(C)cc(Cc2ccccc2)c1 + hydrogen atom, [H]", "bond_dissociation_enthalpy_kcal_per_mol": 95.5}
{"bond": "C-C", "radicals_formed": "CC(=O)Nc1c[c]cc(C)c1 + benzyl radical, [CH2]c1ccccc1", "bond_dissociation_enthalpy_kcal_per_mol": 91.0}
{"bond": "C-C", "radicals_formed": "[CH2]c1cc(C)cc(NC(C)=O)c1 + phenyl radical, [c]1ccccc1", "bond_dissociation_enthalpy_kcal_per_mol": 91.0}
{"bond": "C-H", "radicals_formed": "[CH2]c1cc(Cc2ccccc2)cc(NC(C)=O)c1 + hydrogen atom, [H]", "bond_dissociation_enthalpy_kcal_per_mol": 89.6}
{"bond": "C-C", "radicals_formed": "methyl radical, [CH3] + Cc1cc(Cc2ccccc2)cc(N[C]=O)c1", "bond_dissociation_enthalpy_kcal_per_mol": 87.6}
{"bond": "C-H", "radicals_formed": "CC(=O)Nc1cc(C)cc([CH]c2ccccc2)c1 + hydrogen atom, [H]", "bond_dissociation_enthalpy_kcal_per_mol": 83.4}
{"bond": "C-N", "radicals_formed": "acetyl radical, C[C]=O + Cc1cc([NH])cc(Cc2ccccc2)c1", "bond_dissociation_enthalpy_kcal_per_mol": 82.7}

O=[N+]([O-])C1CC(C(F)(F)F)CO1

{"bond": "C-F", "radicals_formed": "O=[N+]([O-])C1CC([C](F)F)CO1 + fluorine atom, [F]", "bond_dissociation_enthalpy_kcal_per_mol": 127.4}
{"bond": "C-H", "radicals_formed": "O=[N+]([O-])C1C[C](C(F)(F)F)CO1 + hydrogen atom, [H]", "bond_dissociation_enthalpy_kcal_per_mol": 100.5}
{"bond": "C-H", "radicals_formed": "O=[N+]([O-])C1[CH]C(C(F)(F)F)CO1 + hydrogen atom, [H]", "bond_dissociation_enthalpy_kcal_per_mol": 100.1}
{"bond": "C-C", "radicals_formed": "O=[N+]([O-])C1C[CH]CO1 + F[C](F)F", "bond_dissociation_enthalpy_kcal_per_mol": 97.6}
{"bond": "C-H", "radicals_formed": "O=[N+]([O-])C1CC(C(F)(F)F)[CH]O1 + hydrogen atom, [H]", "bond_dissociation_enthalpy_kcal_per_mol": 97.3}
{"bond": "C-H", "radicals_formed": "O=[N+]([O-])[C]1CC(C(F)(F)F)CO1 + hydrogen atom, [H]", "bond_dissociation_enthalpy_kcal_per_mol": 93.6}
{"bond": "C-N", "radicals_formed": "O=[N+][O-] + FC(F)(F)C1C[CH]OC1", "bond_dissociation_enthalpy_kcal_per_mol": 59.4}

CC(=O)NCC#CCC(=O)O

{"bond": "C-C", "radicals_formed": "[C]#CCNC(C)=O + [CH2]C(=O)O", "bond_dissociation_enthalpy_kcal_per_mol": 119.8}
{"bond": "C-C", "radicals_formed": "[CH2]NC(C)=O + [C]#CCC(=O)O", "bond_dissociation_enthalpy_kcal_per_mol": 117.8}
{"bond": "O-H", "radicals_formed": "CC(=O)NCC#CCC([O])=O + hydrogen atom, [H]", "bond_dissociation_enthalpy_kcal_per_mol": 110.1}
{"bond": "C-O", "radicals_formed": "CC(=O)NCC#CC[C]=O + hydroxyl radical, [OH]", "bond_dissociation_enthalpy_kcal_per_mol": 109.4}
{"bond": "N-H", "radicals_formed": "CC(=O)[N]CC#CCC(=O)O + hydrogen atom, [H]", "bond_dissociation_enthalpy_kcal_per_mol": 109.1}
{"bond": "C-H", "radicals_formed": "[CH2]C(=O)NCC#CCC(=O)O + hydrogen atom, [H]", "bond_dissociation_enthalpy_kcal_per_mol": 98.6}
{"bond": "C-N", "radicals_formed": "acetyl radical, C[C]=O + [NH]CC#CCC(=O)O", "bond_dissociation_enthalpy_kcal_per_mol": 96.9}
{"bond": "C-C", "radicals_formed": "methyl radical, [CH3] + O=[C]NCC#CCC(=O)O", "bond_dissociation_enthalpy_kcal_per_mol": 88.8}
{"bond": "C-H", "radicals_formed": "CC(=O)NCC#C[CH]C(=O)O + hydrogen atom, [H]", "bond_dissociation_enthalpy_kcal_per_mol": 85.2}
{"bond": "C-N", "radicals_formed": "CC([NH])=O + [CH2]C#CCC(=O)O", "bond_dissociation_enthalpy_kcal_per_mol": 83.5}
{"bond": "C-H", "radicals_formed": "CC(=O)N[CH]C#CCC(=O)O + hydrogen atom, [H]", "bond_dissociation_enthalpy_kcal_per_mol": 82.5}
{"bond": "C-C", "radicals_formed": "[CH2]C#CCNC(C)=O + O=[C]O", "bond_dissociation_enthalpy_kcal_per_mol": 80.0}

NC(=O)CC1CCC1

{"bond": "N-H", "radicals_formed": "[NH]C(=O)CC1CCC1 + hydrogen atom, [H]", "bond_dissociation_enthalpy_kcal_per_mol": 111.6}
{"bond": "C-H", "radicals_formed": "NC(=O)CC1[CH]CC1 + hydrogen atom, [H]", "bond_dissociation_enthalpy_kcal_per_mol": 100.3}
{"bond": "C-H", "radicals_formed": "NC(=O)CC1C[CH]C1 + hydrogen atom, [H]", "bond_dissociation_enthalpy_kcal_per_mol": 100.0}
{"bond": "C-H", "radicals_formed": "NC(=O)C[C]1CCC1 + hydrogen atom, [H]", "bond_dissociation_enthalpy_kcal_per_mol": 98.4}
{"bond": "C-N", "radicals_formed": "amino radical, [NH2] + O=[C]CC1CCC1", "bond_dissociation_enthalpy_kcal_per_mol": 98.1}
{"bond": "C-H", "radicals_formed": "NC(=O)[CH]C1CCC1 + hydrogen atom, [H]", "bond_dissociation_enthalpy_kcal_per_mol": 93.4}
{"bond": "C-C", "radicals_formed": "[CH2]C(N)=O + [CH]1CCC1", "bond_dissociation_enthalpy_kcal_per_mol": 87.2}
{"bond": "C-C", "radicals_formed": "N[C]=O + [CH2]C1CCC1", "bond_dissociation_enthalpy_kcal_per_mol": 86.3}